# Isomers (calculated, isolated molecules, 298.15 K)

## C12H20OS (±3 kJ/mol)

{"isomer": "C=C[C@H]1CCC[C@@]2(C)CCO[C@@]12SC", "enthalpy_above_the_lowest_of_these_kj_per_mol": 88}
{"isomer": "CC(=O)[C@H]1CC[C@@H]2CCCC[C@H]2CS1", "enthalpy_above_the_lowest_of_these_kj_per_mol": 0}

## C9H18N2O3S (±1 kJ/mol)

{"isomer": "CC(C)[C@]12NCO[C@H]1CC[C@H]2S(N)(=O)=O", "enthalpy_above_the_lowest_of_these_kj_per_mol": 0}
{"isomer": "CC(C)[C@]12NCO[C@@H]1CC[C@@H]2S(N)(=O)=O", "enthalpy_above_the_lowest_of_these_kj_per_mol": 102}
{"isomer": "CC(C)[C@]12NCO[C@H]1CC[C@@H]2S(N)(=O)=O", "enthalpy_above_the_lowest_of_these_kj_per_mol": 13}
{"isomer": "CC(C)[C@]12NCO[C@@H]1CC[C@H]2S(N)(=O)=O", "enthalpy_above_the_lowest_of_these_kj_per_mol": 75}

## C8H19NO2SSi (±1 kJ/mol)

{"isomer": "CN(/C=C\\S(C)(=O)=O)C[Si](C)(C)C", "enthalpy_above_the_lowest_of_these_kj_per_mol": 25}
{"isomer": "CN(/C=C/S(C)(=O)=O)C[Si](C)(C)C", "enthalpy_above_the_lowest_of_these_kj_per_mol": 0}

## C14H20N4O5S (±1.4 kJ/mol)

{"isomer": "COC(=O)c1cnc(S(=O)(=O)[C@]23CNCC[C@H]2[C@@H](NC(C)=O)C3)[nH]1", "enthalpy_above_the_lowest_of_these_kj_per_mol": 10}
{"isomer": "COC(=O)c1cnc(S(=O)(=O)[C@]23CNCC[C@@H]2[C@H](NC(C)=O)C3)[nH]1", "enthalpy_above_the_lowest_of_these_kj_per_mol": 63}
{"isomer": "COC(=O)c1cnc(S(=O)(=O)[C@]23CNCC[C@@H]2[C@@H](NC(C)=O)C3)[nH]1", "enthalpy_above_the_lowest_of_these_kj_per_mol": 56}
{"isomer": "COC(=O)c1cnc(S(=O)(=O)[C@]23CNCC[C@H]2[C@H](NC(C)=O)C3)[nH]1", "enthalpy_above_the_lowest_of_these_kj_per_mol": 0}

## C15H29N3S (±1.2 kJ/mol)

{"isomer": "CC(C)[C@H]1C[C@H]2[C@@H]3SCN[C@@H]3N(C)C[C@@H](N(C)C)[C@@H]21", "enthalpy_above_the_lowest_of_these_kj_per_mol": 0}
{"isomer": "CC(C)[C@H]1C[C@H]2[C@H]3SCN[C@H]3N(C)C[C@@H](N(C)C)[C@H]21", "enthalpy_above_the_lowest_of_these_kj_per_mol": 33}
{"isomer": "CC(C)[C@H]1C[C@@H]2[C@H]3SCN[C@H]3N(C)C[C@H](N(C)C)[C@@H]21", "enthalpy_above_the_lowest_of_these_kj_per_mol": 26}
{"isomer": "CC(C)[C@H]1C[C@@H]2[C@H]3SCN[C@@H]3N(C)C[C@H](N(C)C)[C@H]21", "enthalpy_above_the_lowest_of_these_kj_per_mol": 33}

## C8H10O (±0.8 kJ/mol)

{"isomer": "C=C/C=C(\\C=O)C1CC1", "enthalpy_above_the_lowest_of_these_kj_per_mol": 7}
{"isomer": "C=C/C=C(/C=O)C1CC1", "enthalpy_above_the_lowest_of_these_kj_per_mol": 0}